# Conformers (computed, isolated molecules, atoms numbered as in the SMILES, hydrogens last, ±0.004 eV)

## CNc1ccccc1/C(O)=N/OB(O)O/C=N\c1ccccc1

| conformer | shape | ΔE (eV) |
| --- | --- | --- |
| 1 | C1-N2-C3-C4 -13°; C7-C8-C9-O10 10°; C8-C9-O10-H32 180°; C9-N11-O12-B13 -161°; N11-O12-B13-O14 4°; hydrogen bond N2-H···N11 1.96 Å; hydrogen bond O10-H···O12 1.90 Å; hydrogen bond O14-H···N11 2.17 Å | 0.000 |
| 2 | C1-N2-C3-C4 12°; C7-C8-C9-O10 -140°; C8-C9-O10-H32 -173°; C9-N11-O12-B13 -153°; N11-O12-B13-O14 -1°; hydrogen bond O10-H···O12 1.96 Å; hydrogen bond O14-H···N11 2.13 Å | 0.062 |
| 3 | C1-N2-C3-C4 3°; C7-C8-C9-O10 1°; C8-C9-O10-H32 180°; C9-N11-O12-B13 178°; N11-O12-B13-O14 -168°; hydrogen bond N2-H···N11 1.97 Å; hydrogen bond O10-H···O12 1.89 Å | 0.088 |
| 4 | C1-N2-C3-C4 -5°; C7-C8-C9-O10 -9°; C8-C9-O10-H32 -178°; C9-N11-O12-B13 -147°; N11-O12-B13-O14 174°; hydrogen bond N2-H···N11 1.90 Å; hydrogen bond O10-H···O12 1.93 Å | 0.096 |
| 5 | C1-N2-C3-C4 -4°; C7-C8-C9-O10 -1°; C8-C9-O10-H32 -179°; C9-N11-O12-B13 -174°; N11-O12-B13-O14 176°; hydrogen bond N2-H···N11 1.89 Å; hydrogen bond O10-H···O12 1.91 Å | 0.146 |

## CNc1ccccc1/C(O)=N\OB(O)O/C=N/c1ccccc1

| conformer | shape | ΔE (eV) |
| --- | --- | --- |
| 1 | C1-N2-C3-C4 -11°; C7-C8-C9-O10 -48°; C8-C9-O10-H32 175°; C9-N11-O12-B13 -165°; N11-O12-B13-O14 4°; hydrogen bond N2-H···O12 1.99 Å; hydrogen bond O14-H···N17 1.88 Å | 0.000 |
| 2 | C1-N2-C3-C4 10°; C7-C8-C9-O10 46°; C8-C9-O10-H32 -175°; C9-N11-O12-B13 170°; N11-O12-B13-O14 -1°; hydrogen bond N2-H···O12 1.97 Å; hydrogen bond O14-H···N11 2.14 Å | 0.063 |
| 3 | C1-N2-C3-C4 -9°; C7-C8-C9-O10 -49°; C8-C9-O10-H32 175°; C9-N11-O12-B13 -165°; N11-O12-B13-O14 0°; hydrogen bond N2-H···O12 2.05 Å; hydrogen bond O14-H···N11 2.17 Å | 0.071 |
| 4 | C1-N2-C3-C4 12°; C7-C8-C9-O10 52°; C8-C9-O10-H32 -176°; C9-N11-O12-B13 130°; N11-O12-B13-O14 169°; hydrogen bond N2-H···O12 2.06 Å | 0.183 |
| 5 | C1-N2-C3-C4 -12°; C7-C8-C9-O10 -56°; C8-C9-O10-H32 174°; C9-N11-O12-B13 -74°; N11-O12-B13-O14 -179°; hydrogen bond N2-H···O12 2.18 Å | 0.220 |

## CNc1ccccc1/C(O)=N\OB(O)O/C=N\c1ccccc1

| conformer | shape | ΔE (eV) |
| --- | --- | --- |
| 1 | C1-N2-C3-C4 -12°; C7-C8-C9-O10 134°; C8-C9-O10-H32 179°; C9-N11-O12-B13 -172°; N11-O12-B13-O14 2°; hydrogen bond O14-H···N11 2.16 Å | 0.000 |
| 2 | C1-N2-C3-C4 -13°; C7-C8-C9-O10 -51°; C8-C9-O10-H32 175°; C9-N11-O12-B13 -167°; N11-O12-B13-O14 174°; hydrogen bond N2-H···O12 2.17 Å | 0.035 |
| 3 | C1-N2-C3-C4 12°; C7-C8-C9-O10 -137°; C8-C9-O10-H32 -177°; C9-N11-O12-B13 160°; N11-O12-B13-O14 167° | 0.050 |
| 4 | C1-N2-C3-C4 -13°; C7-C8-C9-O10 -58°; C8-C9-O10-H32 -11°; C9-N11-O12-B13 -77°; N11-O12-B13-O14 -9°; hydrogen bond N2-H···O12 2.20 Å | 0.227 |

## COB(O)c1oc(C)c([C@H](N)C(=O)OC)c1C(=O)O

| conformer | shape | ΔE (eV) |
| --- | --- | --- |
| 1 | C1-O2-B3-O4 -2°; O2-B3-O4-H23 -178°; O2-B3-C5-O6 164°; C7-C9-C10-N11 -106°; C9-C10-N11-H28 -67°; hydrogen bond N11-H···O18 2.27 Å | 0.000 |
| 2 | C1-O2-B3-O4 -3°; O2-B3-O4-H23 -179°; O2-B3-C5-O6 169°; C7-C9-C10-N11 -110°; C9-C10-N11-H28 -73° | 0.046 |
| 3 | C1-O2-B3-O4 -177°; O2-B3-O4-H23 180°; O2-B3-C5-O6 -116°; C7-C9-C10-N11 -108°; C9-C10-N11-H28 176°; hydrogen bond N11-H···O18 2.27 Å | 0.048 |
| 4 | C1-O2-B3-O4 -178°; O2-B3-O4-H23 3°; O2-B3-C5-O6 49°; C7-C9-C10-N11 46°; C9-C10-N11-H28 155° | 0.085 |
| 5 | C1-O2-B3-O4 171°; O2-B3-O4-H23 163°; O2-B3-C5-O6 -33°; C7-C9-C10-N11 -102°; C9-C10-N11-H28 180°; hydrogen bond N11-H···O18 2.30 Å; hydrogen bond O19-H···O4 2.13 Å | 0.212 |

## OB(O)[C@]12CCC[C@H]1CC2

| conformer | shape | ΔE (eV) |
| --- | --- | --- |
| 1 | H11-O1-B2-O3 -179°; O1-B2-O3-H12 0°; O1-B2-C4-C5 -122° | 0.000 |
| 2 | H11-O1-B2-O3 1°; O1-B2-O3-H12 179°; O1-B2-C4-C5 -157° | 0.097 |
| 3 | H11-O1-B2-O3 -1°; O1-B2-O3-H12 -178°; O1-B2-C4-C5 31° | 0.099 |
| 4 | H11-O1-B2-O3 1°; O1-B2-O3-H12 -1°; O1-B2-C4-C5 -150° | 0.113 |

## CC/C=C/C[SiH3]

| conformer | shape | ΔE (eV) |
| --- | --- | --- |
| 1 | C1-C2-C3-C4 -120°; C3-C4-C5-Si6 -109° | 0.000 |
| 2 | C1-C2-C3-C4 -115°; C3-C4-C5-Si6 111° | 0.002 |
| 3 | C1-C2-C3-C4 0°; C3-C4-C5-Si6 -108° | 0.008 |
| 4 | C1-C2-C3-C4 -119°; C3-C4-C5-Si6 -1° | 0.053 |